Electron affinities of radicals, calculated (isolated molecules, 298.15 K, machine-learned potential, ±0.5 kcal/mol):

{"radical": "N#C[CH]OCF", "anion": "N#C[CH-]OCF", "electron_affinity_kcal_per_mol": 37.7}
{"radical": "N#C[CH]OCN", "anion": "N#C[CH-]OCN", "electron_affinity_kcal_per_mol": 31.0}
{"radical": "N#C[CH]OC[N+](=O)[O-]", "anion": "N#C[CH-]OC[N+](=O)[O-]", "electron_affinity_kcal_per_mol": 45.9}
{"radical": "[NH]C(=O)COCC(=O)O", "anion": "[NH-]C(=O)COCC(=O)O", "electron_affinity_kcal_per_mol": 93.8}
{"radical": "NC(=O)CO[CH]C(=O)O", "anion": "NC(=O)CO[CH-]C(=O)O", "electron_affinity_kcal_per_mol": 50.3}
{"radical": "NC(=O)COCC([O])=O", "anion": "NC(=O)COCC(=O)[O-]", "electron_affinity_kcal_per_mol": 98.5}